## Conformers of COC(=O)c1nc(NOC(C)C)n(/C(S)=N\O)n1, calculated (isolated molecules, atoms numbered as in the SMILES, hydrogens last, ±0.4 kJ/mol)

conformer	shape	relative energy (kJ/mol)
1	C1-O2-C3-O4 -1°; O2-C3-C5-N6 176°; N6-C7-N8-O9 20°; C7-N8-O9-C10 -97°; N8-O9-C10-C11 166°; hydrogen bond N8-H···O17 1.97 Å	0.00
2	C1-O2-C3-O4 0°; O2-C3-C5-N6 -4°; N6-C7-N8-O9 20°; C7-N8-O9-C10 -98°; N8-O9-C10-C11 167°; hydrogen bond N8-H···O17 1.96 Å	0.03
3	C1-O2-C3-O4 0°; O2-C3-C5-N6 -180°; N6-C7-N8-O9 21°; C7-N8-O9-C10 -97°; N8-O9-C10-C11 166°; hydrogen bond N8-H···O17 1.95 Å	1.77
4	C1-O2-C3-O4 0°; O2-C3-C5-N6 1°; N6-C7-N8-O9 22°; C7-N8-O9-C10 -97°; N8-O9-C10-C11 -71°; hydrogen bond N8-H···O17 1.94 Å	2.80
5	C1-O2-C3-O4 0°; O2-C3-C5-N6 -4°; N6-C7-N8-O9 -141°; C7-N8-O9-C10 -137°; N8-O9-C10-C11 -70°	4.81